Computed binding of pairs of molecules (isolated molecules, best geometry found, against the relaxed molecules far apart, ±0.1 kcal/mol)

pair: energy gained on contact (kcal/mol); closest contact
c1cc[nH]c1 with NN: 7.5; H···N 2.02 Å
O=c1cc[nH]c(=O)[nH]1 with O=S=O: 8.2; H···O 2.03 Å
FCCN=C=S with CC(=O)O: 7.8; H···O 2.29 Å
C[SiH2]CCl with c1ccncc1: 4.4; H···H 2.54 Å
C/C(O)=C/Br with CC: 2.3; H···H 2.70 Å
O=S=O with C1=CCC=C1: 4.5; O···H 2.59 Å